Isomers, computed (isolated molecules, 298.15 K)

C8H13NO3 (±0.2 kcal/mol)

{"isomer": "C=C(C)CC(=O)O/N=C/COC", "delta_h_relative_to_the_lowest_isomer_listed_kcal_per_mol": 0.0}
{"isomer": "C=C(C)CC(=O)O/N=C\\COC", "delta_h_relative_to_the_lowest_isomer_listed_kcal_per_mol": 0.6}

C3H3FN2O (±0.17 kcal/mol)

{"isomer": "N#C/C(CF)=N\\O", "delta_h_relative_to_the_lowest_isomer_listed_kcal_per_mol": 0.0}
{"isomer": "N#C/C(CF)=N/O", "delta_h_relative_to_the_lowest_isomer_listed_kcal_per_mol": 0.7}

C18H25NO2 (±0.3 kcal/mol)

{"isomer": "CC[C@@H]1C[C@@H](COc2ccccc2)[C@@H]2CC[C@@H]2[C@@H]1C(N)=O", "delta_h_relative_to_the_lowest_isomer_listed_kcal_per_mol": 0.0}
{"isomer": "CC[C@@H]1C[C@@H](COc2ccccc2)[C@H]2CC[C@@H]2[C@H]1C(N)=O", "delta_h_relative_to_the_lowest_isomer_listed_kcal_per_mol": 2.4}
{"isomer": "CC[C@@H]1C[C@@H](COc2ccccc2)[C@@H]2CC[C@H]2[C@H]1C(N)=O", "delta_h_relative_to_the_lowest_isomer_listed_kcal_per_mol": 3.7}
{"isomer": "CC[C@@H]1C[C@@H](COc2ccccc2)[C@H]2CC[C@@H]2[C@@H]1C(N)=O", "delta_h_relative_to_the_lowest_isomer_listed_kcal_per_mol": 4.0}

C6H12O2 (±0.18 kcal/mol)

{"isomer": "CC/C=C/[C@@H](O)CO", "delta_h_relative_to_the_lowest_isomer_listed_kcal_per_mol": 0.0}
{"isomer": "CC/C=C\\[C@@H](O)CO", "delta_h_relative_to_the_lowest_isomer_listed_kcal_per_mol": 1.6}

C15H24N5OPS (±0.3 kcal/mol)

{"isomer": "CN(CS[C@@H](C#N)[P@@](C)C[C@H](O)C1CCCC1)c1nccnn1", "delta_h_relative_to_the_lowest_isomer_listed_kcal_per_mol": 0.0}
{"isomer": "CN(CS[C@@H](C#N)[P@@](C)C[C@@H](O)C1CCCC1)c1nccnn1", "delta_h_relative_to_the_lowest_isomer_listed_kcal_per_mol": 0.1}
{"isomer": "CN(CS[C@@H](C#N)[P@](C)C[C@H](O)C1CCCC1)c1nccnn1", "delta_h_relative_to_the_lowest_isomer_listed_kcal_per_mol": 0.2}
{"isomer": "CN(CS[C@@H](C#N)[P@](C)C[C@@H](O)C1CCCC1)c1nccnn1", "delta_h_relative_to_the_lowest_isomer_listed_kcal_per_mol": 0.6}

C4H8O5S (±0.5 kcal/mol)

{"isomer": "C[C@@H](OS(C)(=O)=O)C(=O)O", "delta_h_relative_to_the_lowest_isomer_listed_kcal_per_mol": 0.0}
{"isomer": "COC(=O)OCS(C)(=O)=O", "delta_h_relative_to_the_lowest_isomer_listed_kcal_per_mol": 16.8}
{"isomer": "CS(=O)(=O)COCC(=O)O", "delta_h_relative_to_the_lowest_isomer_listed_kcal_per_mol": 18.1}